## Calculated enthalpies of homolysis (isolated molecules, 298.15 K, ±3 kJ/mol)

### CCOc1ccc(C=O)cc1C(C)=O

bond	radicals formed	enthalpy of homolysis (kJ/mol)
C-C	[CH3] (methyl radical) + [CH2]Oc1ccc(C=O)cc1C(C)=O	376.4
C-O	[CH2]C (ethyl radical) + CC(=O)c1cc(C=O)ccc1[O]	286.2
C-O	CC[O] + CC(=O)c1[c]ccc(C=O)c1	421.4
C-C	CCOc1cc[c]cc1C(C)=O + [CH]=O (formyl radical)	422.6
C-C	CCOc1[c]cc(C=O)cc1 + C[C]=O (acetyl radical)	399.0
C-C	CCOc1ccc(C=O)cc1[C]=O + [CH3] (methyl radical)	354.2
C-H	[CH2]COc1ccc(C=O)cc1C(C)=O + [H] (hydrogen atom)	431.5
C-H	C[CH]Oc1ccc(C=O)cc1C(C)=O + [H] (hydrogen atom)	405.1
C-H	CCOc1[c]cc(C=O)cc1C(C)=O + [H] (hydrogen atom)	468.5
C-H	CCOc1c[c]c(C=O)cc1C(C)=O + [H] (hydrogen atom)	478.0
C-H	CCOc1ccc([C]=O)cc1C(C)=O + [H] (hydrogen atom)	382.3
C-H	CCOc1ccc(C=O)[c]c1C(C)=O + [H] (hydrogen atom)	481.9
C-H	[CH2]C(=O)c1cc(C=O)ccc1OCC + [H] (hydrogen atom)	401.4

### CCOc1ccc(CCc2c(CO)cccc2NO)nn1

bond	radicals formed	enthalpy of homolysis (kJ/mol)
C-C	[CH3] (methyl radical) + [CH2]Oc1ccc(CCc2c(CO)cccc2NO)nn1	375.7
C-O	[CH2]C (ethyl radical) + [O]c1ccc(CCc2c(CO)cccc2NO)nn1	321.9
C-O	CC[O] + OCc1cccc(NO)c1CCc1cc[c]nn1	440.1
C-C	CCOc1cc[c]nn1 + [CH2]Cc1c(CO)cccc1NO	434.5
C-C	[CH2]c1ccc(OCC)nn1 + [CH2]c1c(CO)cccc1NO	291.7
C-C	[CH2]Cc1ccc(OCC)nn1 + OCc1[c]c(NO)ccc1	448.3
C-C	CCOc1ccc(CCc2[c]cccc2NO)nn1 + [CH2]O	412.4
C-O	[CH2]c1cccc(NO)c1CCc1ccc(OCC)nn1 + [OH] (hydroxyl radical)	343.3
C-N	CCOc1ccc(CCc2[c]cccc2CO)nn1 + [NH]O	361.6
N-O	CCOc1ccc(CCc2c([NH])cccc2CO)nn1 + [OH] (hydroxyl radical)	219.1
C-H	[CH2]COc1ccc(CCc2c(CO)cccc2NO)nn1 + [H] (hydrogen atom)	429.1
C-H	C[CH]Oc1ccc(CCc2c(CO)cccc2NO)nn1 + [H] (hydrogen atom)	415.3
C-H	CCOc1[c]cc(CCc2c(CO)cccc2NO)nn1 + [H] (hydrogen atom)	472.6
C-H	CCOc1c[c]c(CCc2c(CO)cccc2NO)nn1 + [H] (hydrogen atom)	469.3
C-H	CCOc1ccc([CH]Cc2c(CO)cccc2NO)nn1 + [H] (hydrogen atom)	387.4
C-H	CCOc1ccc(C[CH]c2c(CO)cccc2NO)nn1 + [H] (hydrogen atom)	379.9
C-H	CCOc1ccc(CCc2c([CH]O)cccc2NO)nn1 + [H] (hydrogen atom)	357.7
O-H	CCOc1ccc(CCc2c(C[O])cccc2NO)nn1 + [H] (hydrogen atom)	442.8
C-H	CCOc1ccc(CCc2c(CO)[c]ccc2NO)nn1 + [H] (hydrogen atom)	472.7
C-H	CCOc1ccc(CCc2c(CO)c[c]cc2NO)nn1 + [H] (hydrogen atom)	471.9
C-H	CCOc1ccc(CCc2c(NO)[c]ccc2CO)nn1 + [H] (hydrogen atom)	472.2
N-H	CCOc1ccc(CCc2c(CO)cccc2[N]O)nn1 + [H] (hydrogen atom)	325.1
O-H	CCOc1ccc(CCc2c(CO)cccc2N[O])nn1 + [H] (hydrogen atom)	315.1